## Reaction enthalpies from bond strengths, calculated (gas phase, 298.15 K, bond dissociation enthalpies in kcal/mol, machine-learned potential, ±0.5 kcal/mol)

(2-thienyl)cyclopentane, c1csc(C2CCCC2)c1 + hydrogen bromide, Br -> BrC1CCCC1c1cccs1 + hydrogen, [H][H]; broken C-H in (2-thienyl)cyclopentane, c1csc(C2CCCC2)c1 96.2, Br-H in hydrogen bromide, Br 87.2; formed C-Br in BrC1CCCC1c1cccs1 68.9, H-H in hydrogen, [H][H] 104.1; ΔH 183.4 - 173.0 = 10.4 kcal/mol

C#CC1CCC(C(N)=O)CC1 + hydrogen sulfide, S -> mercaptoacetylene, C#CS + carbamoylcyclohexane, NC(=O)C1CCCCC1; broken C-C in C#CC1CCC(C(N)=O)CC1 124.7, S-H in hydrogen sulfide, S 90.9; formed C-S in mercaptoacetylene, C#CS 107.5, C-H in carbamoylcyclohexane, NC(=O)C1CCCCC1 99.2; ΔH 215.6 - 206.7 = 8.9 kcal/mol